Computed electron affinities of radicals (gas phase, 298.15 K, machine-learned potential, ±0.02 eV)

radical: anion, electron affinity (eV)
C[N]c1ncc(C#N)[nH]1: C[N-]c1ncc(C#N)[nH]1, 2.279
[NH]c1cnccn1: [NH-]c1cnccn1, 2.314
CNC1=NC=C(C#N)[N]1: CNc1ncc(C#N)[n-]1, 2.696